Electron affinities of radicals, calculated (isolated molecules, 298.15 K, ±0.5 kcal/mol):

radical	anion	electron affinity (kcal/mol)
[CH2]C(=O)OCC=NCC	[CH2-]C(=O)OCC=NCC	45.0